# Calculated reaction thermochemistry (gas phase, 298.15 K, machine-learned potential, ±3 kJ/mol)

| reaction | heat of reaction (kJ/mol) | Gibbs energy of reaction (kJ/mol) |
| --- | --- | --- |
| NCc1cccnc1CO + ClCl (chlorine) ⇌ NCc1cc(Cl)cnc1CO + Cl (hydrogen chloride) | -118 | -113 |
| NCc1cccnc1CO + ClCl (chlorine) ⇌ NCc1cccnc1C(O)Cl + Cl (hydrogen chloride) | -143 | -139 |
| NCc1cccnc1CO + ClCl (chlorine) ⇌ NC(Cl)c1cccnc1CO + Cl (hydrogen chloride) | -138 | -135 |
| NCc1cccnc1CO + ClCl (chlorine) ⇌ NCc1c(Cl)ccnc1CO + Cl (hydrogen chloride) | -120 | -115 |
| NCc1cccnc1F + ClCl (chlorine) ⇌ NCc1ccc(Cl)nc1F + Cl (hydrogen chloride) | -125 | -123 |
| NCc1cccnc1F + ClCl (chlorine) ⇌ NC(Cl)c1cccnc1F + Cl (hydrogen chloride) | -136 | -133 |
| NCc1cccnc1F + O[N+](=O)[O-] (nitric acid) ⇌ NCc1ccc([N+](=O)[O-])nc1F + O (water) | -116 | -111 |
| NCc1cccnc1F + C (methane) ⇌ CN (methylamine) + Cc1cccnc1F | 16 | 7 |